# Computed electron affinities of radicals (isolated molecules, 298.15 K, ±0.6 kcal/mol)

radical,anion,electron affinity (kcal/mol)
NC(=O)[CH]CC(F)CCc1ccccc1,NC(=O)[CH-]CC(F)CCc1ccccc1,40.9
[NH]C(=O)CCC(F)CCc1ccccc1,[NH-]C(=O)CCC(F)CCc1ccccc1,76.0
C=C(C)C(=O)[CH]C(=O)O,C=C(C)C(=O)[CH-]C(=O)O,76.3
C=C(C)C(=O)CC([O])=O,C=C(C)C(=O)CC(=O)[O-],87.4
O=[N+]([O-])C1=Nc2ccc(Cl)cc2[N]1,O=[N+]([O-])c1nc2ccc(Cl)cc2[n-]1,96.5